Enthalpies of isomers, calculated (gas phase, 298.15 K, machine-learned potential, ±0.3 kcal/mol)

C10H18ClNO4:

isomer: ΔH relative to the lowest isomer listed (kcal/mol)
- CCO[C@H]1C[C@H](Cl)CC[C@H]([N+](=O)[O-])[C@H]1OC: 0.2
- CCO[C@H]1C[C@H](Cl)CC[C@@H]([N+](=O)[O-])[C@H]1OC: 1.0
- CCO[C@H]1C[C@@H](Cl)CC[C@H]([N+](=O)[O-])[C@H]1OC: 1.2
- CCO[C@H]1C[C@H](Cl)CC[C@@H]([N+](=O)[O-])[C@@H]1OC: 0.0

C7H10O3S:

- CS[C@H]1CC[C@@H](C(=O)O)C1=O: 0.0
- C[S@](=O)C[C@H](O)c1ccco1: 45.9
- C=CO[C@H](S)/C=C/CC(=O)O: 37.5
- C=CCC(=O)OC(=O)CSC: 20.9
- CC(=O)OCC(=O)/C=C/CS: 22.8
- C#CC/C=C(\O)CS(C)(=O)=O: 68.5

C10H17N5O2S:

- CN[C@]1(NC(C)=O)CSO[C@@H]1CCc1cn[nH]n1: 0.0
- CN[C@]1(NC(C)=O)CSO[C@H]1CCc1cn[nH]n1: 2.2